## Tautomers (computed, gas phase, 298.15 K, from a machine-learned potential, ±0.4 kcal/mol)

tautomer A	tautomer B	ΔH (A to B) (kcal/mol)	ΔG (A to B) (kcal/mol)	B at equilibrium (%)
CC(=O)NCN=C=O	CC(O)=NCN=C=O	10.8	11.7	<1
CC(=O)NCN=C=O	C=C(O)NCN=C=O	21.1	22.9	<1
C=Cc1cc[nH]n1	C=Cc1ccn[nH]1	0.6	0.4	35
C=Cc1cc[nH]n1	CC=C1C=CN=N1	20.7	20.5	<1
O=C(Br)C1CO1	OC(Br)=C1CO1	30.4	29.9	<1
CC(=O)CCCCCF	C=C(O)CCCCCF	12.2	12.7	<1
CC(=O)CCCCCF	CC(O)=CCCCCF	9.0	10.6	<1
C=CC(N)C(=O)OCF	C=CC(=N)C(O)OCF	12.3	13.0	<1
C=CC(N)C(=O)OCF	C=CC(N)=C(O)OCF	14.2	14.9	<1
C=CCC(=O)C=C	C=CC=C(O)C=C	2.9	3.5	<1
C=CCC(=O)C=C	C=CC(=O)C=CC	-4.0	-4.1	>99
CC(=O)CC(C)(C)F	CC(O)=CC(C)(C)F	9.2	9.9	<1
CC(=O)CC(C)(C)F	C=C(O)CC(C)(C)F	10.4	11.3	<1
C=CCNC(=O)CC	C=CCN=C(O)CC	13.1	13.8	<1
C=CCNC(=O)CC	C=CCNC(O)=CC	24.8	24.5	<1